Computed geometry and vibrations (gas phase, Å, at the energy minimum)

CS(=O)(=O)[C@@H]1CCC(=O)[C@H](Cl)C1, C7H11ClO3S:

23
CS(=O)(=O)[C@@H]1CCC(=O)[C@H](Cl)C1
O -3.46 1.02 -0.55
H 1.05 0.91 -0.23
H -0.79 1.17 -2.04
C -1.36 0.38 -1.54
Cl -2.29 -0.45 -2.79
H -0.97 -1.40 -0.39
H 2.11 -2.16 -0.90
C -2.26 1.05 -0.51
H 0.25 -1.03 -1.61
H 3.39 -2.12 0.35
S 1.53 -0.96 1.07
H -1.05 -0.02 1.77
O 2.29 -0.17 1.99
H -0.92 2.57 0.15
C 2.64 -1.53 -0.18
H -2.19 2.15 1.31
C -0.40 -0.59 -0.85
C -1.48 1.74 0.59
H 0.09 1.30 2.01
C -0.50 0.77 1.26
O 0.78 -2.09 1.54
H 3.11 -0.68 -0.67
C 0.41 0.14 0.21

Vibrational wavenumbers, cm⁻¹: 41, 63, 104, 129, 160, 206, 226, 244, 268, 275, 331, 337, 369, 435, 492, 505, 538, 556, 683, 736, 772, 785, 830, 888, 913, 960, 968, 993, 1002, 1068, 1087, 1108, 1134, 1159, 1181, 1217, 1251, 1283, 1290, 1314, 1347, 1353, 1360, 1370, 1380, 1389, 1461, 1467, 1479, 1499, 1514, 1800, 3034, 3043, 3057, 3060, 3063, 3065, 3118, 3123, 3129, 3166, 3180
Zero-point energy: 4.919 eV
Entropy at 298.15 K (vibrations below 60 cm^-1 counted as 60): 459.3 J/(mol K)
Rotational constants (GHz): 1.335, 0.429, 0.358

CS(=O)(=O)[C@@H]1CCC(=O)[C@@H](O)C1, C7H12O4S:

24
CS(=O)(=O)[C@@H]1CCC(=O)[C@@H](O)C1
C 0.05 -1.72 -0.27
H 2.57 2.27 0.51
O -2.03 -2.50 -1.07
O 0.56 -2.88 -0.86
H 0.66 -0.57 -1.96
H 0.59 1.65 -1.03
C -1.44 -1.61 -0.50
C 0.75 -0.49 -0.87
S 0.53 1.32 1.24
H -1.79 1.79 -0.24
H 1.82 -0.55 -0.65
H 2.52 1.87 2.25
H 0.21 -1.73 0.81
C 0.14 0.84 -0.44
O -0.06 2.61 1.45
H -1.99 -0.30 1.06
C -2.08 -0.34 -0.02
H -0.20 -3.36 -1.20
C -1.38 0.87 -0.64
C 2.29 1.52 1.25
H 2.77 0.57 1.07
O 0.21 0.24 2.13
H -1.55 0.87 -1.72
H -3.14 -0.36 -0.29

Vibrational wavenumbers, cm⁻¹: 35, 75, 115, 156, 190, 226, 235, 297, 304, 309, 348, 363, 415, 441, 454, 496, 525, 593, 639, 654, 746, 768, 786, 880, 883, 947, 966, 968, 977, 1055, 1082, 1112, 1138, 1156, 1161, 1181, 1228, 1259, 1299, 1308, 1324, 1342, 1354, 1364, 1366, 1384, 1395, 1452, 1460, 1464, 1480, 1493, 1504, 1771, 3039, 3047, 3050, 3062, 3064, 3066, 3103, 3115, 3134, 3168, 3182, 3706
Zero-point energy: 5.310 eV
Entropy at 298.15 K (vibrations below 60 cm^-1 counted as 60): 445.4 J/(mol K)
Rotational constants (GHz): 1.582, 0.599, 0.516

CS(=O)(=O)[C@@H]1CCC(=O)[C@H](O)C1, C7H12O4S:

24
CS(=O)(=O)[C@@H]1CCC(=O)[C@H](O)C1
H -0.22 -3.33 -0.15
H 0.94 1.10 1.48
C -0.62 -2.99 0.80
S 0.39 -1.68 1.42
H -1.41 0.53 0.69
H -0.54 -3.78 1.54
H 2.00 2.61 -0.18
H -1.66 -0.72 -0.52
H -1.65 -2.66 0.72
C 1.43 1.75 -0.52
O -0.31 3.36 -0.93
C 0.41 -0.46 0.11
H 2.33 0.28 0.78
C -0.99 0.07 -0.20
H -0.51 0.63 -2.22
C -0.92 1.11 -1.32
O -0.27 -1.10 2.56
O -2.18 1.64 -1.59
C 0.05 2.21 -0.93
C 1.34 0.67 0.56
H 0.83 -0.98 -0.75
O 1.73 -2.18 1.55
H 1.92 1.34 -1.41
H -2.09 2.60 -1.50

Vibrational wavenumbers, cm⁻¹: 45, 66, 127, 141, 161, 208, 243, 273, 286, 307, 347, 373, 397, 440, 450, 506, 521, 541, 610, 690, 757, 775, 800, 882, 899, 935, 968, 982, 1004, 1064, 1093, 1114, 1129, 1143, 1179, 1190, 1228, 1266, 1279, 1294, 1319, 1345, 1353, 1364, 1374, 1385, 1390, 1449, 1461, 1468, 1478, 1500, 1515, 1778, 2977, 3038, 3043, 3058, 3061, 3064, 3115, 3122, 3128, 3166, 3182, 3708
Zero-point energy: 5.304 eV
Entropy at 298.15 K (vibrations below 60 cm^-1 counted as 60): 450.7 J/(mol K)
Rotational constants (GHz): 1.682, 0.504, 0.436

CS(=O)(=O)[C@@H]1CCC(=O)[C@@H](S(C)(=O)=O)C1, C8H14O5S2:

29
CS(=O)(=O)[C@@H]1CCC(=O)[C@@H](S(C)(=O)=O)C1
H 0.73 -0.45 2.28
C 0.51 -0.52 1.22
C -0.62 3.15 -1.45
C -0.19 -1.86 0.98
H -0.32 -2.21 -1.08
H -1.17 4.01 -1.81
C -1.82 -0.73 -0.62
H 2.52 -2.66 1.36
C -1.03 -1.99 -0.27
H 4.00 -1.79 0.85
H -2.61 -0.56 0.12
O 2.70 0.76 0.59
C 3.04 -1.71 1.35
H 0.07 2.79 -2.21
H -1.67 -2.86 -0.15
O -0.02 -2.77 1.76
O 1.95 -1.06 -0.92
S 2.12 -0.54 0.41
S -1.84 1.91 -1.15
H -0.10 3.39 -0.52
C -0.28 0.70 0.74
H -0.12 0.35 -1.40
H 0.38 1.57 0.76
H 3.17 -1.32 2.36
O -2.46 1.59 -2.40
H -1.09 0.88 1.45
H -2.30 -0.85 -1.59
O -2.65 2.33 -0.03
C -0.89 0.48 -0.64

Vibrational wavenumbers, cm⁻¹: 39, 44, 57, 80, 136, 151, 175, 188, 194, 218, 218, 256, 284, 298, 318, 354, 364, 408, 444, 459, 495, 506, 524, 546, 598, 661, 704, 766, 775, 779, 808, 883, 907, 961, 965, 978, 981, 989, 1002, 1056, 1080, 1131, 1157, 1175, 1181, 1195, 1230, 1249, 1273, 1299, 1309, 1341, 1355, 1359, 1363, 1367, 1377, 1387, 1400, 1456, 1460, 1462, 1463, 1464, 1493, 1515, 1763, 3042, 3051, 3060, 3064, 3064, 3072, 3089, 3116, 3122, 3126, 3168, 3171, 3180, 3182
Zero-point energy: 6.223 eV
Entropy at 298.15 K (vibrations below 60 cm^-1 counted as 60): 525.4 J/(mol K)
Rotational constants (GHz): 0.883, 0.336, 0.284

CS(=O)(=O)[C@@H]1CCC(=O)[C@H](S(C)(=O)=O)C1, C8H14O5S2:

29
CS(=O)(=O)[C@@H]1CCC(=O)[C@H](S(C)(=O)=O)C1
H 1.60 -1.22 -0.38
H -0.14 -0.27 -2.02
C 0.78 -2.96 1.78
C 1.17 -0.56 0.37
S -2.28 0.40 -1.68
C 1.66 1.53 -0.95
O -2.80 -0.90 -1.38
H -0.86 -1.33 0.10
H -0.74 0.21 0.95
H 2.97 0.62 0.52
H -2.92 1.23 0.43
C 0.18 1.68 -1.21
C -0.33 -0.38 0.13
O -2.33 0.91 -3.02
H 1.25 -3.48 0.95
S 1.48 -1.35 1.94
C -3.05 1.56 -0.60
H 2.11 2.52 -0.92
H 1.02 -3.47 2.71
C -0.55 0.34 -1.21
H -0.30 -2.89 1.66
C 1.90 0.78 0.37
H -2.64 2.54 -0.78
O 0.74 -0.64 2.95
H -4.11 1.52 -0.86
O 2.90 -1.50 2.07
H 1.54 1.38 1.21
H 2.11 0.97 -1.77
O -0.36 2.75 -1.34

Vibrational wavenumbers, cm⁻¹: 40, 49, 76, 92, 109, 156, 183, 186, 203, 215, 232, 259, 272, 278, 303, 333, 357, 395, 434, 473, 487, 506, 522, 543, 576, 693, 703, 772, 781, 799, 827, 896, 916, 963, 968, 977, 982, 998, 1002, 1066, 1083, 1108, 1137, 1149, 1175, 1181, 1212, 1256, 1280, 1293, 1309, 1340, 1350, 1354, 1362, 1370, 1378, 1381, 1390, 1456, 1460, 1466, 1471, 1480, 1501, 1515, 1785, 3031, 3039, 3043, 3055, 3060, 3064, 3065, 3124, 3125, 3130, 3164, 3166, 3180, 3198
Zero-point energy: 6.218 eV
Entropy at 298.15 K (vibrations below 60 cm^-1 counted as 60): 525.4 J/(mol K)
Rotational constants (GHz): 0.909, 0.297, 0.253

CS[C@@H]1C[C@@H](C(C)C)CCC1=O, C10H18OS:

30
CS[C@@H]1C[C@@H](C(C)C)CCC1=O
C 0.58 1.80 -1.35
H 0.25 -0.28 1.16
H -1.56 -3.53 1.28
C 1.02 -2.94 1.00
H -1.75 4.25 -0.38
C 0.14 -0.71 0.15
C -0.78 1.49 -0.77
C -0.14 -2.22 0.32
H 1.35 -0.91 -1.61
S -0.91 2.34 0.84
H -1.54 1.92 -1.43
C -1.42 -2.47 1.11
C 1.44 -0.45 -0.62
C -0.89 4.05 0.27
O 0.72 2.64 -2.21
H -1.13 -0.46 -1.56
H 0.75 -3.98 1.18
H 2.28 -0.93 -0.13
H 1.92 -2.93 0.40
H -0.96 4.67 1.16
H -0.27 -2.64 -0.68
H 2.61 1.22 -1.38
C 1.74 1.04 -0.76
H -1.95 -0.14 -0.04
H 0.03 4.28 -0.26
H 1.24 -2.48 1.96
H -1.37 -1.98 2.09
H 1.93 1.46 0.23
H -2.31 -2.10 0.60
C -1.01 -0.01 -0.57

Vibrational wavenumbers, cm⁻¹: 35, 54, 65, 87, 139, 159, 172, 189, 227, 236, 256, 275, 340, 383, 397, 419, 450, 490, 512, 558, 700, 720, 741, 779, 822, 877, 895, 929, 958, 964, 974, 982, 988, 999, 1052, 1092, 1114, 1130, 1158, 1167, 1199, 1218, 1238, 1275, 1280, 1282, 1311, 1346, 1355, 1364, 1369, 1373, 1387, 1406, 1407, 1424, 1468, 1473, 1485, 1489, 1494, 1503, 1507, 1512, 1526, 1758, 2991, 3003, 3014, 3022, 3030, 3033, 3045, 3048, 3076, 3098, 3100, 3102, 3106, 3118, 3126, 3128, 3140, 3150
Zero-point energy: 7.207 eV
Entropy at 298.15 K (vibrations below 60 cm^-1 counted as 60): 489.0 J/(mol K)
Rotational constants (GHz): 1.360, 0.509, 0.424